Calculated heats of reaction (isolated molecules, 298.15 K, from a machine-learned potential, ±0.7 kcal/mol):

reaction: heat of reaction (kcal/mol) | ΔG (kcal/mol)
- CC(O)c1ccc(C#N)cc1 + nitric acid (O[N+](=O)[O-]) → CC(O)c1ccc(C#N)cc1[N+](=O)[O-] + water (O): -25.1 | -23.0
- CC(O)c1ccc(C#N)cc1 + chlorine (ClCl) → CC(O)c1ccc(C#N)cc1Cl + hydrogen chloride (Cl): -28.3 | -27.6
- CC(O)c1ccc(C#N)cc1 + chlorine (ClCl) → CC(O)c1ccc(C#N)c(Cl)c1 + hydrogen chloride (Cl): -27.3 | -26.7
- CC(O)c1ccc(C#N)cc1 + methane (C) → ethanol (CCO) + Cc1ccc(C#N)cc1: 5.6 | 2.7
- CN(C)CCCC(=O)N=[N+]=[N-] + chlorine (ClCl) → CN(CCl)CCCC(=O)N=[N+]=[N-] + hydrogen chloride (Cl): -34.8 | -34.0
- CN(C)CCCC(=O)N=[N+]=[N-] + acetylene (C#C) → CN(C)CCCC(=O)n1ccnn1: -62.3 | -49.4
- CN(C)CCCC(=O)N=[N+]=[N-] + methane (C) → CCC(=O)N=[N+]=[N-] + CCN(C)C: 3.7 | 0.5
- CN(C)CCCC(=O)N=[N+]=[N-] + chlorine (ClCl) → CN(C)CCC(Cl)C(=O)N=[N+]=[N-] + hydrogen chloride (Cl): -26.5 | -26.0
- NS(=O)(=O)C#Cc1nc(F)nc2c1ccc1ccccc12 + chlorine (ClCl) → NS(=O)(=O)C#Cc1nc(F)nc2c1ccc1c(Cl)cccc12 + hydrogen chloride (Cl): -28.2 | -27.6
- NS(=O)(=O)C#Cc1nc(F)nc2c1ccc1ccccc12 + nitric acid (O[N+](=O)[O-]) → NS(=O)(=O)C#Cc1nc(F)nc2c1ccc1c([N+](=O)[O-])cccc12 + water (O): -24.9 | -23.3
- NS(=O)(=O)C#Cc1nc(F)nc2c1ccc1ccccc12 + nitric acid (O[N+](=O)[O-]) → NS(=O)(=O)C#Cc1nc(F)nc2c1c([N+](=O)[O-])cc1ccccc12 + water (O): -23.2 | -21.0
- NS(=O)(=O)C#Cc1nc(F)nc2c1ccc1ccccc12 + methane (C) → C#CS(N)(=O)=O + Cc1nc(F)nc2c1ccc1ccccc12: 4.1 | 1.4
- C=Cc1cccnc1F + hydrogen chloride (Cl) → Fc1ncccc1CCCl: -13.8 | -3.0
- C=Cc1cccnc1F + 1,3-butadiene (C=CC=C) → Fc1ncccc1C1CC=CCC1: -38.1 | -22.8
- C=Cc1cccnc1F + water (O) → CC(O)c1cccnc1F: -10.3 | 1.0
- C=Cc1cccnc1F + hydrogen bromide (Br) → CC(Br)c1cccnc1F: -15.8 | -4.9